Bond strengths of CC(CO)c1ccc(N)cc1 (calculated, gas phase, 298.15 K, from a machine-learned potential, ±0.5 kcal/mol):

bond: radicals formed; bond dissociation enthalpy (kcal/mol)
C-C: [CH3] + Nc1ccc([CH]CO)cc1; 78.4
C-C: C[CH]c1ccc(N)cc1 + [CH2]O; 74.3
C-O: [CH2]C(C)c1ccc(N)cc1 + [OH]; 95.8
C-C: C[CH]CO + Nc1cc[c]cc1; 103.4
C-N: CC(CO)c1cc[c]cc1 + [NH2]; 104.3
C-H: [CH2]C(CO)c1ccc(N)cc1 + [H]; 101.3
C-H: C[C](CO)c1ccc(N)cc1 + [H]; 88.3
C-H: CC([CH]O)c1ccc(N)cc1 + [H]; 94.8
O-H: CC(C[O])c1ccc(N)cc1 + [H]; 105.7
C-H: CC(CO)c1[c]cc(N)cc1 + [H]; 112.4
C-H: CC(CO)c1c[c]c(N)cc1 + [H]; 113.2
N-H: CC(CO)c1ccc([NH])cc1 + [H]; 90.7